Computed conformers of C#CC[C@H](C)CC(C)(C)C (isolated molecules, atoms numbered as in the SMILES, hydrogens last, ±0.004 eV)

| conformer | shape | energy above the lowest (eV) |
| --- | --- | --- |
| 1 | C2-C3-C4-C5 -172°; C3-C4-C6-C7 -141°; C4-C6-C7-C8 68° | 0.000 |
| 2 | C2-C3-C4-C5 -66°; C3-C4-C6-C7 -97°; C4-C6-C7-C8 56° | 0.010 |
| 3 | C2-C3-C4-C5 -59°; C3-C4-C6-C7 -138°; C4-C6-C7-C8 -55° | 0.016 |
| 4 | C2-C3-C4-C5 62°; C3-C4-C6-C7 -94°; C4-C6-C7-C8 -67° | 0.017 |
| 5 | C2-C3-C4-C5 -63°; C3-C4-C6-C7 -175°; C4-C6-C7-C8 -81° | 0.041 |